Conformers (computed, isolated molecules, atoms numbered as in the SMILES, hydrogens last, ±0.1 kcal/mol):

c1ccc2c(c1)nnn2CN[C@@H]1CO[C@H]2CCCCC[C@@H]2C1

conformer  shape                                                                                                                               energy above the lowest (kcal/mol)
1          N8-N9-C10-N11 72°; N9-C10-N11-C12 58°; C10-N11-C12-C13 -169°; N11 on C12 equatorial; C16 on C15 equatorial; C20 on C21 equatorial   0.00
2          N8-N9-C10-N11 -102°; N9-C10-N11-C12 61°; C10-N11-C12-C13 -84°; N11 on C12 equatorial; C16 on C15 equatorial; C20 on C21 equatorial  0.81
3          N8-N9-C10-N11 59°; N9-C10-N11-C12 61°; C10-N11-C12-C13 54°; N11 on C12 equatorial; C16 on C15 equatorial; C20 on C21 equatorial     1.94
4          N8-N9-C10-N11 117°; N9-C10-N11-C12 -73°; C10-N11-C12-C13 87°; N11 on C12 equatorial; C16 on C15 equatorial; C20 on C21 equatorial   2.28
5          N8-N9-C10-N11 126°; N9-C10-N11-C12 -85°; C10-N11-C12-C13 67°; N11 on C12 equatorial; C16 on C15 equatorial; C20 on C21 equatorial   2.89

c1ccc2c3c(cc(COc4cnon4)c2c1)CCSC3

conformer  shape                                                        energy above the lowest (kcal/mol)
1          C7-C8-C9-O10 114°; C8-C9-O10-C11 -76°; C9-O10-C11-C12 174°   0.00
2          C7-C8-C9-O10 -112°; C8-C9-O10-C11 77°; C9-O10-C11-C12 -174°  0.20
3          C7-C8-C9-O10 109°; C8-C9-O10-C11 178°; C9-O10-C11-C12 -180°  0.49
4          C7-C8-C9-O10 112°; C8-C9-O10-C11 -77°; C9-O10-C11-C12 175°   0.98
5          C7-C8-C9-O10 2°; C8-C9-O10-C11 -179°; C9-O10-C11-C12 -180°   1.14

c1ccc2c3c(ccc2c1)CC[C@@H]3CC1CCCCC1

conformer  shape                                                              energy above the lowest (kcal/mol)
1          C12-C13-C14-C15 78°; C13-C14-C15-C16 -166°; C14 on C15 equatorial  0.00
2          C12-C13-C14-C15 68°; C13-C14-C15-C16 -177°; C14 on C15 equatorial  0.17
3          C12-C13-C14-C15 93°; C13-C14-C15-C16 -58°; C14 on C15 equatorial   1.05
4          C12-C13-C14-C15 91°; C13-C14-C15-C16 70°; C14 on C15 equatorial    1.62
5          C12-C13-C14-C15 63°; C13-C14-C15-C16 -172°; C14 on C15 equatorial  1.93

c1ccc2c3c(ccc2c1)CCCCC3

conformer  shape                    energy above the lowest (kcal/mol)
1          differs in other angles  0.00
2          differs in other angles  3.12
3          differs in other angles  3.87

c1ccc2c3c(ccc2c1)CCCCCC3

conformer  shape                    energy above the lowest (kcal/mol)
1          differs in other angles  0.00
2          differs in other angles  2.25

c1ccc2c3c(nc(CNc4cc[nH]c4)c2c1)NC3

conformer  shape                                                        energy above the lowest (kcal/mol)
1          N7-C8-C9-N10 11°; C8-C9-N10-C11 -160°; C9-N10-C11-C12 165°   0.00
2          N7-C8-C9-N10 109°; C8-C9-N10-C11 -177°; C9-N10-C11-C12 171°  0.14
3          N7-C8-C9-N10 111°; C8-C9-N10-C11 -177°; C9-N10-C11-C12 170°  0.20
4          N7-C8-C9-N10 121°; C8-C9-N10-C11 -73°; C9-N10-C11-C12 -174°  0.26
5          N7-C8-C9-N10 -15°; C8-C9-N10-C11 159°; C9-N10-C11-C12 25°    1.01